**Electron affinities of radicals (computed, gas phase, 298.15 K, from a machine-learned potential, ±2 kJ/mol)**

radical	anion	electron affinity (kJ/mol)
CC(C)C1CCCC([S])N1	CC(C)C1CCCC([S-])N1	220.1
CC(C)C1CCCC[N]1	CC(C)C1CCCC[N-]1	87.8